Bond dissociation enthalpies, computed (gas phase, 298.15 K, some bonds left out, ±0.03 eV)

O=C(OC1CCNCNC1)Sc1cnncn1

{"bond": "C-H", "radicals_formed": "O=C(OC1CCNCNC1)Sc1cnn[c]n1 + hydrogen atom ([H])", "bond_dissociation_enthalpy_ev": 4.780}
{"bond": "C-H", "radicals_formed": "O=C(OC1CCNCNC1)Sc1[c]nncn1 + hydrogen atom ([H])", "bond_dissociation_enthalpy_ev": 4.746}
{"bond": "C-H", "radicals_formed": "O=C(OC1[CH]CNCNC1)Sc1cnncn1 + hydrogen atom ([H])", "bond_dissociation_enthalpy_ev": 4.250}
{"bond": "N-H", "radicals_formed": "O=C(OC1CCNC[N]C1)Sc1cnncn1 + hydrogen atom ([H])", "bond_dissociation_enthalpy_ev": 4.223}
{"bond": "C-H", "radicals_formed": "O=C(O[C]1CCNCNC1)Sc1cnncn1 + hydrogen atom ([H])", "bond_dissociation_enthalpy_ev": 4.211}
{"bond": "N-H", "radicals_formed": "O=C(OC1CC[N]CNC1)Sc1cnncn1 + hydrogen atom ([H])", "bond_dissociation_enthalpy_ev": 4.075}
{"bond": "C-H", "radicals_formed": "O=C(OC1C[CH]NCNC1)Sc1cnncn1 + hydrogen atom ([H])", "bond_dissociation_enthalpy_ev": 4.067}
{"bond": "C-O", "radicals_formed": "O=[C]Sc1cnncn1 + [O]C1CCNCNC1", "bond_dissociation_enthalpy_ev": 4.027}
{"bond": "C-H", "radicals_formed": "O=C(OC1CCN[CH]NC1)Sc1cnncn1 + hydrogen atom ([H])", "bond_dissociation_enthalpy_ev": 4.014}
{"bond": "C-O", "radicals_formed": "[O]C(=O)Sc1cnncn1 + [CH]1CCNCNC1", "bond_dissociation_enthalpy_ev": 4.007}
{"bond": "C-H", "radicals_formed": "O=C(OC1[CH]NCNCC1)Sc1cnncn1 + hydrogen atom ([H])", "bond_dissociation_enthalpy_ev": 3.798}
{"bond": "C-S", "radicals_formed": "O=C([S])OC1CCNCNC1 + [c]1cnncn1", "bond_dissociation_enthalpy_ev": 3.496}
{"bond": "C-S", "radicals_formed": "O=[C]OC1CCNCNC1 + [S]c1cnncn1", "bond_dissociation_enthalpy_ev": 3.340}

O=C(OC1CNC2CCCCC21)c1cccc2nncnc12

{"bond": "C-H", "radicals_formed": "O=C(OC1CNC2CCCCC21)c1cc[c]c2nncnc12 + hydrogen atom ([H])", "bond_dissociation_enthalpy_ev": 5.004}
{"bond": "C-H", "radicals_formed": "O=C(OC1CNC2CCCCC21)c1c[c]cc2nncnc12 + hydrogen atom ([H])", "bond_dissociation_enthalpy_ev": 4.973}
{"bond": "C-H", "radicals_formed": "O=C(OC1CNC2CCCCC21)c1[c]ccc2nncnc12 + hydrogen atom ([H])", "bond_dissociation_enthalpy_ev": 4.940}
{"bond": "C-H", "radicals_formed": "O=C(OC1CNC2CCCCC21)c1cccc2nn[c]nc12 + hydrogen atom ([H])", "bond_dissociation_enthalpy_ev": 4.821}
{"bond": "C-C", "radicals_formed": "O=[C]OC1CNC2CCCCC21 + [c]1cccc2nncnc12", "bond_dissociation_enthalpy_ev": 4.599}
{"bond": "C-H", "radicals_formed": "O=C(OC1CNC2C[CH]CCC21)c1cccc2nncnc12 + hydrogen atom ([H])", "bond_dissociation_enthalpy_ev": 4.304}
{"bond": "C-H", "radicals_formed": "O=C(O[C]1CNC2CCCCC12)c1cccc2nncnc12 + hydrogen atom ([H])", "bond_dissociation_enthalpy_ev": 4.304}
{"bond": "C-H", "radicals_formed": "O=C(OC1CNC2[CH]CCCC21)c1cccc2nncnc12 + hydrogen atom ([H])", "bond_dissociation_enthalpy_ev": 4.287}
{"bond": "C-H", "radicals_formed": "O=C(OC1CNC2CC[CH]CC21)c1cccc2nncnc12 + hydrogen atom ([H])", "bond_dissociation_enthalpy_ev": 4.285}
{"bond": "C-H", "radicals_formed": "O=C(OC1CNC2CCC[CH]C21)c1cccc2nncnc12 + hydrogen atom ([H])", "bond_dissociation_enthalpy_ev": 4.276}
{"bond": "C-H", "radicals_formed": "O=C(OC1CNC2CCCC[C]21)c1cccc2nncnc12 + hydrogen atom ([H])", "bond_dissociation_enthalpy_ev": 4.135}
{"bond": "N-H", "radicals_formed": "O=C(OC1C[N]C2CCCCC21)c1cccc2nncnc12 + hydrogen atom ([H])", "bond_dissociation_enthalpy_ev": 4.033}
{"bond": "C-H", "radicals_formed": "O=C(OC1CN[C]2CCCCC21)c1cccc2nncnc12 + hydrogen atom ([H])", "bond_dissociation_enthalpy_ev": 3.979}
{"bond": "C-O", "radicals_formed": "[O]C(=O)c1cccc2nncnc12 + [CH]1CNC2CCCCC12", "bond_dissociation_enthalpy_ev": 3.873}
{"bond": "C-H", "radicals_formed": "O=C(OC1[CH]NC2CCCCC21)c1cccc2nncnc12 + hydrogen atom ([H])", "bond_dissociation_enthalpy_ev": 3.822}

O=C(OC1Cc2scnc2CCS1)C1CCCC(CCO)N1

{"bond": "C-H", "radicals_formed": "O=C(OC1Cc2s[c]nc2CCS1)C1CCCC(CCO)N1 + hydrogen atom ([H])", "bond_dissociation_enthalpy_ev": 4.819}
{"bond": "O-H", "radicals_formed": "[O]CCC1CCCC(C(=O)OC2Cc3scnc3CCS2)N1 + hydrogen atom ([H])", "bond_dissociation_enthalpy_ev": 4.680}
{"bond": "C-H", "radicals_formed": "O=C(OC1Cc2scnc2CCS1)C1[CH]CCC(CCO)N1 + hydrogen atom ([H])", "bond_dissociation_enthalpy_ev": 4.384}
{"bond": "C-H", "radicals_formed": "O=C(OC1Cc2scnc2CCS1)C1CCCC([CH]CO)N1 + hydrogen atom ([H])", "bond_dissociation_enthalpy_ev": 4.355}
{"bond": "C-H", "radicals_formed": "O=C(OC1Cc2scnc2CCS1)C1CC[CH]C(CCO)N1 + hydrogen atom ([H])", "bond_dissociation_enthalpy_ev": 4.337}
{"bond": "C-H", "radicals_formed": "O=C(OC1Cc2scnc2CCS1)C1C[CH]CC(CCO)N1 + hydrogen atom ([H])", "bond_dissociation_enthalpy_ev": 4.313}
{"bond": "C-O", "radicals_formed": "O=[C]C1CCCC(CCO)N1 + [O]C1Cc2scnc2CCS1", "bond_dissociation_enthalpy_ev": 4.129}
{"bond": "N-H", "radicals_formed": "O=C(OC1Cc2scnc2CCS1)C1CCCC(CCO)[N]1 + hydrogen atom ([H])", "bond_dissociation_enthalpy_ev": 4.127}
{"bond": "C-H", "radicals_formed": "O=C(O[C]1Cc2scnc2CCS1)C1CCCC(CCO)N1 + hydrogen atom ([H])", "bond_dissociation_enthalpy_ev": 4.105}
{"bond": "C-H", "radicals_formed": "O=C(OC1Cc2scnc2C[CH]S1)C1CCCC(CCO)N1 + hydrogen atom ([H])", "bond_dissociation_enthalpy_ev": 4.057}
{"bond": "C-O", "radicals_formed": "[CH2]CC1CCCC(C(=O)OC2Cc3scnc3CCS2)N1 + hydroxyl radical ([OH])", "bond_dissociation_enthalpy_ev": 4.046}
{"bond": "C-H", "radicals_formed": "O=C(OC1Cc2scnc2CCS1)C1CCCC(C[CH]O)N1 + hydrogen atom ([H])", "bond_dissociation_enthalpy_ev": 4.021}
{"bond": "C-H", "radicals_formed": "O=C(OC1Cc2scnc2CCS1)C1CCC[C](CCO)N1 + hydrogen atom ([H])", "bond_dissociation_enthalpy_ev": 3.954}
{"bond": "C-C", "radicals_formed": "[CH2]C1CCCC(C(=O)OC2Cc3scnc3CCS2)N1 + [CH2]O", "bond_dissociation_enthalpy_ev": 3.854}
{"bond": "C-H", "radicals_formed": "O=C(OC1[CH]c2scnc2CCS1)C1CCCC(CCO)N1 + hydrogen atom ([H])", "bond_dissociation_enthalpy_ev": 3.801}
{"bond": "C-H", "radicals_formed": "O=C(OC1Cc2scnc2[CH]CS1)C1CCCC(CCO)N1 + hydrogen atom ([H])", "bond_dissociation_enthalpy_ev": 3.792}
{"bond": "C-C", "radicals_formed": "O=[C]OC1Cc2scnc2CCS1 + OCCC1CCC[CH]N1", "bond_dissociation_enthalpy_ev": 3.763}
{"bond": "C-C", "radicals_formed": "O=C(OC1Cc2scnc2CCS1)C1CCC[CH]N1 + [CH2]CO", "bond_dissociation_enthalpy_ev": 3.649}

O=C(OC1OCCc2cnc3ccccc3c21)C1CN1

{"bond": "C-H", "radicals_formed": "O=C(OC1OCCc2cnc3[c]cccc3c21)C1CN1 + hydrogen atom ([H])", "bond_dissociation_enthalpy_ev": 4.983}
{"bond": "C-H", "radicals_formed": "O=C(OC1OCCc2cnc3cc[c]cc3c21)C1CN1 + hydrogen atom ([H])", "bond_dissociation_enthalpy_ev": 4.901}
{"bond": "C-H", "radicals_formed": "O=C(OC1OCCc2cnc3c[c]ccc3c21)C1CN1 + hydrogen atom ([H])", "bond_dissociation_enthalpy_ev": 4.896}
{"bond": "C-H", "radicals_formed": "O=C(OC1OCCc2cnc3ccc[c]c3c21)C1CN1 + hydrogen atom ([H])", "bond_dissociation_enthalpy_ev": 4.873}
{"bond": "C-H", "radicals_formed": "O=C(OC1OCCc2[c]nc3ccccc3c21)C1CN1 + hydrogen atom ([H])", "bond_dissociation_enthalpy_ev": 4.588}
{"bond": "C-H", "radicals_formed": "O=C(OC1OCCc2cnc3ccccc3c21)C1[CH]N1 + hydrogen atom ([H])", "bond_dissociation_enthalpy_ev": 4.563}
{"bond": "C-H", "radicals_formed": "O=C(OC1OCCc2cnc3ccccc3c21)[C]1CN1 + hydrogen atom ([H])", "bond_dissociation_enthalpy_ev": 4.522}
{"bond": "C-C", "radicals_formed": "O=[C]OC1OCCc2cnc3ccccc3c21 + [CH]1CN1", "bond_dissociation_enthalpy_ev": 4.392}
{"bond": "C-O", "radicals_formed": "O=[C]C1CN1 + [O]C1OCCc2cnc3ccccc3c21", "bond_dissociation_enthalpy_ev": 4.308}
{"bond": "C-H", "radicals_formed": "O=C(OC1O[CH]Cc2cnc3ccccc3c21)C1CN1 + hydrogen atom ([H])", "bond_dissociation_enthalpy_ev": 4.262}
{"bond": "N-H", "radicals_formed": "O=C(OC1OCCc2cnc3ccccc3c21)C1C[N]1 + hydrogen atom ([H])", "bond_dissociation_enthalpy_ev": 4.211}
{"bond": "C-H", "radicals_formed": "O=C(OC1OC[CH]c2cnc3ccccc3c21)C1CN1 + hydrogen atom ([H])", "bond_dissociation_enthalpy_ev": 3.792}
{"bond": "C-H", "radicals_formed": "O=C(O[C]1OCCc2cnc3ccccc3c21)C1CN1 + hydrogen atom ([H])", "bond_dissociation_enthalpy_ev": 3.778}
{"bond": "C-O", "radicals_formed": "[O]C(=O)C1CN1 + [CH]1OCCc2cnc3ccccc3c21", "bond_dissociation_enthalpy_ev": 3.351}

O=C(OC=NO)C(Cl)n1nnnc1Br

{"bond": "C-H", "radicals_formed": "O=C(O[C]=NO)C(Cl)n1nnnc1Br + hydrogen atom ([H])", "bond_dissociation_enthalpy_ev": 4.859}
{"bond": "C-O", "radicals_formed": "[O]C(=O)C(Cl)n1nnnc1Br + [CH]=NO", "bond_dissociation_enthalpy_ev": 4.189}
{"bond": "C-H", "radicals_formed": "O=C(OC=NO)[C](Cl)n1nnnc1Br + hydrogen atom ([H])", "bond_dissociation_enthalpy_ev": 3.907}
{"bond": "O-H", "radicals_formed": "[O]N=COC(=O)C(Cl)n1nnnc1Br + hydrogen atom ([H])", "bond_dissociation_enthalpy_ev": 3.833}
{"bond": "C-Br", "radicals_formed": "O=C(OC=NO)C(Cl)n1[c]nnn1 + bromine atom ([Br])", "bond_dissociation_enthalpy_ev": 3.693}
{"bond": "C-C", "radicals_formed": "O=[C]OC=NO + Cl[CH]n1nnnc1Br", "bond_dissociation_enthalpy_ev": 3.611}
{"bond": "C-N", "radicals_formed": "O=C([CH]Cl)OC=NO + BrC1=NN=N[N]1", "bond_dissociation_enthalpy_ev": 3.353}
{"bond": "C-Cl", "radicals_formed": "O=C([CH]n1nnnc1Br)OC=NO + chlorine atom ([Cl])", "bond_dissociation_enthalpy_ev": 3.068}
{"bond": "C-O", "radicals_formed": "O=[C]C(Cl)n1nnnc1Br + [O]C=NO", "bond_dissociation_enthalpy_ev": 2.914}
{"bond": "N-O", "radicals_formed": "[N]=COC(=O)C(Cl)n1nnnc1Br + hydroxyl radical ([OH])", "bond_dissociation_enthalpy_ev": 2.847}